## Conformers, calculated (isolated molecules, atoms numbered as in the SMILES, hydrogens last, machine-learned potential, ±0.1 kcal/mol)

### COCc1cccc(/C=C\c2ccc(Cl)cc2)c1

| conformer | shape | energy above the lowest (kcal/mol) |
| --- | --- | --- |
| 1 | C1-O2-C3-C4 68°; O2-C3-C4-C5 62°; C7-C8-C9-C10 -143°; C9-C10-C11-C12 -139° | 0.00 |
| 2 | C1-O2-C3-C4 -72°; O2-C3-C4-C5 141°; C7-C8-C9-C10 -142°; C9-C10-C11-C12 -134° | 0.05 |
| 3 | C1-O2-C3-C4 -68°; O2-C3-C4-C5 -47°; C7-C8-C9-C10 -141°; C9-C10-C11-C12 40° | 0.67 |
| 4 | C1-O2-C3-C4 68°; O2-C3-C4-C5 -128°; C7-C8-C9-C10 -139°; C9-C10-C11-C12 -141° | 0.89 |
| 5 | C1-O2-C3-C4 69°; O2-C3-C4-C5 -138°; C7-C8-C9-C10 -42°; C9-C10-C11-C12 -38° | 0.89 |

### COc1ccc(-c2cccc(/C=C\CN)c2)cc1

| conformer | shape | energy above the lowest (kcal/mol) |
| --- | --- | --- |
| 1 | C1-O2-C3-C4 -179°; C5-C6-C7-C8 -38°; C10-C11-C12-C13 143°; C12-C13-C14-N15 -142°; C13-C14-N15-H31 66° | 0.00 |
| 2 | C1-O2-C3-C4 179°; C5-C6-C7-C8 -143°; C10-C11-C12-C13 40°; C12-C13-C14-N15 134°; C13-C14-N15-H31 -56° | 0.31 |
| 3 | C1-O2-C3-C4 1°; C5-C6-C7-C8 -141°; C10-C11-C12-C13 36°; C12-C13-C14-N15 -94°; C13-C14-N15-H31 -51° | 0.34 |
| 4 | C1-O2-C3-C4 -2°; C5-C6-C7-C8 -142°; C10-C11-C12-C13 -39°; C12-C13-C14-N15 -133°; C13-C14-N15-H31 -61° | 0.34 |
| 5 | C1-O2-C3-C4 -180°; C5-C6-C7-C8 -37°; C10-C11-C12-C13 -147°; C12-C13-C14-N15 146°; C13-C14-N15-H31 65° | 1.06 |

### COc1ccc(-c2cccc(/C=C/F)c2)cc1

| conformer | shape | energy above the lowest (kcal/mol) |
| --- | --- | --- |
| 1 | C1-O2-C3-C4 -180°; C5-C6-C7-C8 -39°; C10-C11-C12-C13 156° | 0.00 |
| 2 | C1-O2-C3-C4 -180°; C5-C6-C7-C8 -141°; C10-C11-C12-C13 -156° | 0.01 |
| 3 | C1-O2-C3-C4 1°; C5-C6-C7-C8 -142°; C10-C11-C12-C13 23° | 0.01 |
| 4 | C1-O2-C3-C4 0°; C5-C6-C7-C8 -38°; C10-C11-C12-C13 18° | 0.02 |
| 5 | C1-O2-C3-C4 -1°; C5-C6-C7-C8 -38°; C10-C11-C12-C13 -22° | 0.03 |

### COc1ccc(/C=C\c2cccc(C)c2)cc1

| conformer | shape | energy above the lowest (kcal/mol) |
| --- | --- | --- |
| 1 | C1-O2-C3-C4 0°; C5-C6-C7-C8 -144°; C7-C8-C9-C10 -142° | 0.00 |
| 2 | C1-O2-C3-C4 -180°; C5-C6-C7-C8 -144°; C7-C8-C9-C10 -141° | 0.03 |
| 3 | C1-O2-C3-C4 -180°; C5-C6-C7-C8 144°; C7-C8-C9-C10 -41° | 0.20 |
| 4 | C1-O2-C3-C4 1°; C5-C6-C7-C8 -145°; C7-C8-C9-C10 41° | 0.20 |
| 5 | C1-O2-C3-C4 179°; C5-C6-C7-C8 -144°; C7-C8-C9-C10 41° | 0.20 |